Reaction thermochemistry, calculated (gas phase, 298.15 K, ±0.03 eV)

reaction: ΔH (eV)
N#CCC(=O)NCCN + O (water) -> NCCNC(=O)CC(N)=O: -0.889